## Conformers, computed (isolated molecules, atoms numbered as in the SMILES, hydrogens last, from a machine-learned potential, ±0.4 kJ/mol)

### CC(C)(C)[C@H]1N[C@H]1CF

{"conformer": "1", "shape": "C1-C2-C5-N6 -163°; N6-C7-C8-F9 141°", "energy_above_the_lowest_kj_per_mol": 0.0}
{"conformer": "2", "shape": "C1-C2-C5-N6 -164°; N6-C7-C8-F9 -96°", "energy_above_the_lowest_kj_per_mol": 2.0}
{"conformer": "3", "shape": "C1-C2-C5-N6 76°; N6-C7-C8-F9 144°", "energy_above_the_lowest_kj_per_mol": 12.4}
{"conformer": "4", "shape": "C1-C2-C5-N6 -138°; N6-C7-C8-F9 164°", "energy_above_the_lowest_kj_per_mol": 17.1}
{"conformer": "5", "shape": "C1-C2-C5-N6 83°; N6-C7-C8-F9 -4°", "energy_above_the_lowest_kj_per_mol": 21.3}

### CC(C)(C)[C@H]1N[C@@H]1CF

{"conformer": "1", "shape": "C1-C2-C5-N6 76°; N6-C7-C8-F9 -40°", "energy_above_the_lowest_kj_per_mol": 0.0}
{"conformer": "2", "shape": "C1-C2-C5-N6 76°; N6-C7-C8-F9 -158°", "energy_above_the_lowest_kj_per_mol": 2.9}